**Conformers (calculated, isolated molecules, atoms numbered as in the SMILES, hydrogens last, from a machine-learned potential, ±0.4 kJ/mol)**

CP(C)[C@H]1CCNC[C@@H](CN)C1:

conformer	shape	ΔE (kJ/mol)
1	C1-P2-C4-C5 61°; C8-C9-C10-N11 -168°; C9-C10-N11-H30 70°	0.00
2	C1-P2-C4-C5 52°; C8-C9-C10-N11 -67°; C9-C10-N11-H30 172°	0.54
3	C1-P2-C4-C5 61°; C8-C9-C10-N11 -58°; C9-C10-N11-H30 176°	0.58
4	C1-P2-C4-C5 60°; C8-C9-C10-N11 -169°; C9-C10-N11-H30 -63°	2.07
5	C1-P2-C4-C5 160°; C8-C9-C10-N11 68°; C9-C10-N11-H30 -170°	2.90

CP(C)[C@H]1CCNC[C@H]1NC(C)(C)C:

conformer	shape	ΔE (kJ/mol)
1	C1-P2-C4-C5 69°; C8-C9-N10-C11 -96°; C9-N10-C11-C12 171°; P2 on C4 equatorial; N10 on C9 axial	0.00
2	C1-P2-C4-C5 144°; C8-C9-N10-C11 -129°; C9-N10-C11-C12 -60°; P2 on C4 axial; N10 on C9 equatorial	11.92
3	C1-P2-C4-C5 -160°; C8-C9-N10-C11 -67°; C9-N10-C11-C12 -155°; P2 on C4 equatorial; N10 on C9 axial	17.27
4	C1-P2-C4-C5 69°; C8-C9-N10-C11 -104°; C9-N10-C11-C12 179°; P2 on C4 equatorial; N10 on C9 axial	21.98
5	C1-P2-C4-C5 77°; C8-C9-N10-C11 -61°; C9-N10-C11-C12 -158°; P2 on C4 axial; N10 on C9 equatorial	28.99

CP(C)[C@H]1CCNC[C@]2(B(O)O)CCNCC[C@H]2C1:

conformer	shape	ΔE (kJ/mol)
1	C1-P2-C4-C5 70°; C8-C9-B10-O11 -69°; C9-B10-O11-H34 176°; C9-B10-O12-H35 3°	0.00
2	C1-P2-C4-C5 171°; C8-C9-B10-O11 -59°; C9-B10-O11-H34 179°; C9-B10-O12-H35 -175°	16.50
3	C1-P2-C4-C5 174°; C8-C9-B10-O11 -75°; C9-B10-O11-H34 -5°; C9-B10-O12-H35 7°	20.96

CP(C)[C@H]1CCNC[C@@]2(B(O)O)CCNCC[C@H]2C1:

conformer	shape	ΔE (kJ/mol)
1	C1-P2-C4-C5 63°; C8-C9-B10-O11 -86°; C9-B10-O11-H34 172°; C9-B10-O12-H35 12°	0.00
2	C1-P2-C4-C5 54°; C8-C9-B10-O11 73°; C9-B10-O11-H34 -175°; C9-B10-O12-H35 175°	22.01

CP(C)[C@H]1CCNC[C@@]2(B(O)O)CCNCC[C@@H]2C1:

conformer	shape	ΔE (kJ/mol)
1	C1-P2-C4-C5 170°; C8-C9-B10-O11 164°; C9-B10-O11-H34 179°; C9-B10-O12-H35 -5°; hydrogen bond O12-H···N7 1.81 Å	0.00
2	C1-P2-C4-C5 -77°; C8-C9-B10-O11 165°; C9-B10-O11-H34 179°; C9-B10-O12-H35 -6°; hydrogen bond O12-H···N7 1.81 Å	5.61
3	C1-P2-C4-C5 174°; C8-C9-B10-O11 71°; C9-B10-O11-H34 7°; C9-B10-O12-H35 176°	16.57
4	C1-P2-C4-C5 165°; C8-C9-B10-O11 73°; C9-B10-O11-H34 -176°; C9-B10-O12-H35 176°	22.52
5	C1-P2-C4-C5 58°; C8-C9-B10-O11 44°; C9-B10-O11-H34 178°; C9-B10-O12-H35 179°	37.62

CP(C)[C@H]1CCNCO1:

conformer	shape	ΔE (kJ/mol)
1	C1-P2-C4-C5 -177°; P2 on C4 equatorial	0.00
2	C1-P2-C4-C5 71°; P2 on C4 equatorial	4.23
3	C1-P2-C4-C5 -54°; P2 on C4 equatorial	10.14
4	C1-P2-C4-C5 -176°; P2 on C4 equatorial	13.14
5	C1-P2-C4-C5 72°; P2 on C4 equatorial	18.45